**Reaction thermochemistry, calculated (gas phase, 298.15 K, ±3 kJ/mol)**

| reaction | type | reaction enthalpy (kJ/mol) |
| --- | --- | --- |
| N#CC1CCN(Cc2ccccc2)C1 + C → CN1CCC(C#N)C1 + Cc1ccccc1 | exchange of groups with methane | 18.0 |
| N#CC1CCN(Cc2ccccc2)C1 + O[N+](=O)[O-] → N#CC1CCN(Cc2ccc([N+](=O)[O-])cc2)C1 + O | nitration of the aromatic ring with nitric acid | -127.3 |
| N#CC1CCN(F)C1 + ClCl → N#CC1(Cl)CCN(F)C1 + Cl | chlorination of a saturated carbon | -87.6 |
| N#CC1CCN(F)C1 + ClCl → N#CC1CN(F)CC1Cl + Cl | chlorination of a saturated carbon | -110.5 |